# Calculated geometry and vibrations (gas phase, Å, at the energy minimum)

## O/C=C(\O)CC(F)F, C4H6F2O2

Harmonic vibrations (cm^-1): 64, 94, 153, 251, 302, 355, 363, 376, 474, 512, 560, 582, 706, 842, 884, 901, 1034, 1107, 1148, 1157, 1217, 1245, 1295, 1329, 1361, 1402, 1426, 1436, 1465, 1774, 3051, 3108, 3124, 3245, 3782, 3828
Zero-point energy: 275 kJ/mol
Entropy at 298.15 K (vibrations below 60 cm^-1 counted as 60): 374.9 J/(mol K)
Rotational constants (GHz): 4.770, 1.033, 0.911

14
O/C=C(\O)CC(F)F
O 2.013 -1.718 -1.273
C 1.602 -0.706 -0.468
C 0.350 -0.587 -0.022
O -0.537 -1.587 -0.366
C -0.123 0.509 0.873
C -1.119 1.415 0.196
F -1.572 2.351 1.061
F -2.213 0.683 -0.198
H 1.242 -2.269 -1.449
H 2.382 -0.014 -0.198
H -1.421 -1.215 -0.420
H -0.599 0.104 1.769
H 0.725 1.118 1.183
H -0.731 1.916 -0.689

## C=C(C)CC[C@@H](O)Br, C6H11BrO

Harmonic vibrations (cm^-1): 46, 66, 150, 160, 192, 269, 312, 335, 399, 424, 503, 539, 566, 655, 727, 772, 868, 930, 939, 969, 993, 1055, 1056, 1074, 1151, 1200, 1240, 1246, 1313, 1342, 1376, 1395, 1418, 1452, 1462, 1476, 1486, 1497, 1504, 1696, 3032, 3035, 3041, 3095, 3099, 3106, 3130, 3142, 3146, 3233, 3711
Zero-point energy: 425 kJ/mol
Entropy at 298.15 K (vibrations below 60 cm^-1 counted as 60): 407.0 J/(mol K)
Rotational constants (GHz): 2.566, 0.744, 0.715

19
C=C(C)CC[C@@H](O)Br
C 1.135 -1.117 -1.332
C -0.056 -0.708 -0.882
C -1.121 -1.677 -0.460
C -0.391 0.758 -0.780
C -0.611 1.270 0.646
C 0.588 1.180 1.572
O 1.034 -0.094 1.830
Br 2.065 2.314 0.839
H 1.894 -0.405 -1.629
H 1.371 -2.169 -1.418
H -1.342 -1.578 0.604
H -2.049 -1.481 -1.000
H -0.819 -2.704 -0.650
H 0.394 1.347 -1.252
H -1.314 0.938 -1.338
H -0.926 2.312 0.603
H -1.412 0.707 1.131
H 0.388 1.653 2.527
H 1.171 -0.546 0.987

## OB(O)c1nnncc1C(F)F, C4H4BF2N3O2

Harmonic vibrations (cm^-1): 37, 72, 102, 142, 162, 215, 284, 323, 332, 379, 477, 530, 562, 577, 585, 681, 702, 706, 774, 829, 882, 960, 980, 1025, 1062, 1082, 1114, 1130, 1173, 1223, 1320, 1361, 1382, 1416, 1420, 1488, 1592, 1603, 3150, 3217, 3761, 3852
Zero-point energy: 267 kJ/mol
Entropy at 298.15 K (vibrations below 60 cm^-1 counted as 60): 425.1 J/(mol K)
Rotational constants (GHz): 1.101, 0.939, 0.540

16
OB(O)c1nnncc1C(F)F
O 1.596 1.784 -0.053
B 0.862 1.204 -1.035
O 0.969 1.585 -2.323
C -0.166 0.056 -0.659
N -0.878 -0.359 -1.728
N -1.792 -1.301 -1.625
N -2.058 -1.867 -0.460
C -1.378 -1.492 0.625
C -0.391 -0.523 0.582
C 0.401 -0.156 1.808
F -0.234 -0.616 2.915
F 1.609 -0.770 1.754
H 2.189 2.459 -0.391
H 0.358 1.076 -2.870
H -1.649 -1.991 1.544
H 0.563 0.911 1.915

## O=C(O)/C=C/[C@@H]1C[C@@H]1CCO, C8H12O3

Harmonic vibrations (cm^-1): 35, 45, 93, 110, 122, 149, 180, 269, 272, 326, 336, 400, 422, 494, 562, 610, 646, 742, 784, 805, 847, 865, 898, 941, 987, 998, 1015, 1034, 1065, 1080, 1096, 1123, 1136, 1146, 1205, 1224, 1248, 1267, 1300, 1317, 1324, 1371, 1390, 1421, 1430, 1444, 1499, 1502, 1521, 1701, 1793, 3022, 3040, 3078, 3100, 3143, 3153, 3164, 3176, 3201, 3238, 3776, 3846
Zero-point energy: 506 kJ/mol
Entropy at 298.15 K (vibrations below 60 cm^-1 counted as 60): 451.9 J/(mol K)
Rotational constants (GHz): 1.423, 0.566, 0.445

23
O=C(O)/C=C/[C@@H]1C[C@@H]1CCO
O 1.902 2.699 -0.864
C 0.882 3.045 -0.319
O 0.437 4.319 -0.361
C -0.028 2.181 0.450
C 0.272 0.888 0.619
C -0.558 -0.070 1.348
C 0.111 -1.202 2.103
C -0.664 -1.511 0.867
C 0.026 -1.964 -0.393
C -0.724 -1.520 -1.638
O -0.123 -1.991 -2.832
H 1.084 4.809 -0.884
H -0.924 2.628 0.856
H 1.199 0.536 0.181
H -1.451 0.342 1.795
H -0.303 -1.467 3.064
H 1.188 -1.254 2.036
H -1.643 -1.945 1.023
H 1.047 -1.577 -0.427
H 0.106 -3.053 -0.397
H -0.815 -0.430 -1.648
H -1.732 -1.933 -1.631
H 0.710 -1.531 -2.950

## CO[C@@H]1CCN(F)C(=O)C1, C6H10FNO2

Harmonic vibrations (cm^-1): 51, 90, 110, 208, 239, 261, 318, 344, 359, 417, 470, 516, 576, 618, 712, 748, 861, 909, 918, 974, 993, 1076, 1077, 1127, 1142, 1150, 1177, 1187, 1221, 1253, 1267, 1318, 1332, 1378, 1386, 1393, 1422, 1466, 1482, 1488, 1507, 1522, 1531, 1796, 3004, 3007, 3062, 3064, 3070, 3077, 3120, 3129, 3140, 3146
Zero-point energy: 432 kJ/mol
Entropy at 298.15 K (vibrations below 60 cm^-1 counted as 60): 401.4 J/(mol K)
Rotational constants (GHz): 2.042, 1.102, 0.893

20
CO[C@@H]1CCN(F)C(=O)C1
C 1.270 1.087 1.886
O 0.852 1.024 0.537
C 0.903 -0.274 -0.023
C 0.592 -0.111 -1.498
C -0.802 0.465 -1.679
N -1.765 -0.377 -0.974
F -3.021 0.211 -1.123
C -1.544 -0.714 0.366
O -2.409 -0.715 1.203
C -0.130 -1.204 0.603
H 0.559 0.602 2.557
H 2.254 0.626 2.011
H 1.333 2.139 2.145
H 1.907 -0.693 0.116
H 0.665 -1.080 -1.993
H 1.311 0.566 -1.957
H -1.089 0.466 -2.728
H -0.851 1.483 -1.291
H -0.030 -2.197 0.164
H -0.007 -1.304 1.678